Calculated geometry (gas phase, Å, at the energy minimum)

**NN[C@@]1(Cl)CCCC[C@@H]1OC(=O)c1cocn1, C10H14ClN3O3**

31
NN[C@@]1(Cl)CCCC[C@@H]1OC(=O)c1cocn1
C -0.33 3.27 -3.13
H -3.14 -1.51 1.88
H 2.07 0.01 -0.09
H 1.05 -2.25 2.56
C -1.82 -0.57 0.46
C 1.05 2.16 -4.34
H 3.27 -1.79 0.50
N 1.92 -0.35 0.85
C 0.01 2.12 -2.50
C 0.31 -1.52 2.28
N 0.91 1.42 -3.30
H 0.41 -0.67 2.96
C -0.41 0.00 0.45
H 1.66 1.99 -5.20
H -1.32 -2.37 3.38
N 2.97 -1.20 1.27
H -1.88 -1.38 -0.26
H -1.17 -2.99 1.74
H -0.97 4.09 -2.89
Cl 0.64 -2.43 -0.28
C 0.65 -0.99 0.89
O 0.33 3.31 -4.32
O -1.18 2.39 -0.49
H 3.75 -0.61 1.54
C -0.47 1.70 -1.18
H -2.16 -0.22 2.55
H -0.35 0.85 1.13
O -0.04 0.47 -0.86
C -1.11 -2.08 2.35
H -2.51 0.21 0.16
C -2.14 -1.07 1.87

Rotational constants (GHz): 0.785, 0.249, 0.218

**CO[C@@H](Cc1ccccc1Br)[C@@H]1CCCCCN1, C15H22BrNO**

40
CO[C@@H](Cc1ccccc1Br)[C@@H]1CCCCCN1
C 1.95 -1.72 -0.28
H 0.65 0.53 -0.09
C 1.73 -1.72 -2.85
N 0.52 -1.51 -0.13
O -2.19 -1.07 -0.62
H 2.42 -0.75 -0.10
H -0.96 4.36 2.91
C -1.49 -0.07 1.47
C 0.76 3.13 3.29
C -1.40 -0.03 -0.06
H -1.77 0.94 -0.43
H 0.80 -2.27 -3.02
H -3.69 0.13 -1.40
C 0.02 -0.22 -0.58
C 1.39 -0.23 -2.78
C -0.52 3.38 2.82
H 2.30 1.65 3.55
C 2.44 -2.28 -1.61
C -0.74 1.05 2.12
H 3.51 -2.09 -1.68
C 0.06 0.04 -2.09
H 2.30 -2.38 0.52
H 1.33 0.16 -3.79
H -4.07 -1.59 -1.15
C 1.30 1.85 3.18
C -3.56 -0.73 -0.73
H 2.36 -1.92 -3.72
H 0.97 -0.16 2.50
H -0.02 -2.27 -0.54
H -0.22 1.09 -2.24
Br -3.00 2.75 1.63
C 0.56 0.83 2.60
H 2.20 0.32 -2.29
H -1.08 -1.02 1.79
H 1.33 3.93 3.75
H -2.54 -0.03 1.76
H -4.00 -0.49 0.24
C -1.25 2.34 2.24
H -0.71 -0.56 -2.57
H 2.33 -3.37 -1.61

Rotational constants (GHz): 0.501, 0.204, 0.165